Conformers (computed, gas phase, atoms numbered as in the SMILES, hydrogens last, machine-learned potential, ±0.004 eV):

C=COC(=O)Cc1ccc([N+](=O)[O-])cc1

| conformer | shape | energy above the lowest (eV) |
| --- | --- | --- |
| 1 | C1-C2-O3-C4 -180°; C2-O3-C4-O5 -2°; O3-C4-C6-C7 -87°; C4-C6-C7-C8 -79°; C9-C10-N11-O12 179° | 0.000 |
| 2 | C1-C2-O3-C4 -177°; C2-O3-C4-O5 3°; O3-C4-C6-C7 81°; C4-C6-C7-C8 -103°; C9-C10-N11-O12 -1° | 0.000 |
| 3 | C1-C2-O3-C4 -176°; C2-O3-C4-O5 -1°; O3-C4-C6-C7 -81°; C4-C6-C7-C8 -75°; C9-C10-N11-O12 0° | 0.000 |
| 4 | C1-C2-O3-C4 179°; C2-O3-C4-O5 -2°; O3-C4-C6-C7 -88°; C4-C6-C7-C8 110°; C9-C10-N11-O12 0° | 0.000 |
| 5 | C1-C2-O3-C4 -180°; C2-O3-C4-O5 0°; O3-C4-C6-C7 -180°; C4-C6-C7-C8 89°; C9-C10-N11-O12 0° | 0.013 |

C=COC(=O)Cc1ccccc1

| conformer | shape | energy above the lowest (eV) |
| --- | --- | --- |
| 1 | C1-C2-O3-C4 180°; C2-O3-C4-O5 -2°; O3-C4-C6-C7 -81°; C4-C6-C7-C8 102° | 0.000 |
| 2 | C1-C2-O3-C4 180°; C2-O3-C4-O5 0°; O3-C4-C6-C7 180°; C4-C6-C7-C8 -89° | 0.024 |
| 3 | C1-C2-O3-C4 177°; C2-O3-C4-O5 0°; O3-C4-C6-C7 -129°; C4-C6-C7-C8 98° | 0.029 |
| 4 | C1-C2-O3-C4 -180°; C2-O3-C4-O5 1°; O3-C4-C6-C7 -2°; C4-C6-C7-C8 -86° | 0.053 |

C#CCC(=O)OCC

| conformer | shape | energy above the lowest (eV) |
| --- | --- | --- |
| 1 | C2-C3-C4-O5 0°; C3-C4-O6-C7 -180°; C4-O6-C7-C8 179° | 0.000 |
| 2 | C2-C3-C4-O5 -2°; C3-C4-O6-C7 179°; C4-O6-C7-C8 -82° | 0.002 |
| 3 | C2-C3-C4-O5 -124°; C3-C4-O6-C7 180°; C4-O6-C7-C8 -180° | 0.003 |
| 4 | C2-C3-C4-O5 117°; C3-C4-O6-C7 178°; C4-O6-C7-C8 -81° | 0.004 |
| 5 | C2-C3-C4-O5 -124°; C3-C4-O6-C7 179°; C4-O6-C7-C8 -84° | 0.010 |

C#CCC(=O)OCC#CC

| conformer | shape | energy above the lowest (eV) |
| --- | --- | --- |
| 1 | C2-C3-C4-O5 1°; C3-C4-O6-C7 -179°; C4-O6-C7-C8 179° | 0.000 |
| 2 | C2-C3-C4-O5 0°; C3-C4-O6-C7 180°; C4-O6-C7-C8 179° | 0.000 |
| 3 | C2-C3-C4-O5 -9°; C3-C4-O6-C7 176°; C4-O6-C7-C8 -80° | 0.002 |
| 4 | C2-C3-C4-O5 -117°; C3-C4-O6-C7 -179°; C4-O6-C7-C8 -179° | 0.011 |
| 5 | C2-C3-C4-O5 -129°; C3-C4-O6-C7 180°; C4-O6-C7-C8 179° | 0.013 |

C#CCC(=O)OCC(=C)C

| conformer | shape | energy above the lowest (eV) |
| --- | --- | --- |
| 1 | C2-C3-C4-O5 128°; C3-C4-O6-C7 178°; C4-O6-C7-C8 -170°; O6-C7-C8-C9 -124° | 0.000 |
| 2 | C2-C3-C4-O5 -122°; C3-C4-O6-C7 -179°; C4-O6-C7-C8 175°; O6-C7-C8-C9 123° | 0.001 |
| 3 | C2-C3-C4-O5 -3°; C3-C4-O6-C7 179°; C4-O6-C7-C8 176°; O6-C7-C8-C9 122° | 0.010 |
| 4 | C2-C3-C4-O5 -155°; C3-C4-O6-C7 178°; C4-O6-C7-C8 -179°; O6-C7-C8-C9 -125° | 0.015 |

C#CCC(=O)OCC(=O)OC

| conformer | shape | energy above the lowest (eV) |
| --- | --- | --- |
| 1 | C2-C3-C4-O5 -14°; C3-C4-O6-C7 172°; C4-O6-C7-C8 -74°; O6-C7-C8-O9 -3°; C7-C8-O10-C11 180° | 0.000 |
| 2 | C2-C3-C4-O5 9°; C3-C4-O6-C7 -173°; C4-O6-C7-C8 71°; O6-C7-C8-O9 7°; C7-C8-O10-C11 -180° | 0.001 |
| 3 | C2-C3-C4-O5 -117°; C3-C4-O6-C7 176°; C4-O6-C7-C8 -73°; O6-C7-C8-O9 -6°; C7-C8-O10-C11 179° | 0.007 |
| 4 | C2-C3-C4-O5 3°; C3-C4-O6-C7 -177°; C4-O6-C7-C8 69°; O6-C7-C8-O9 -169°; C7-C8-O10-C11 -178° | 0.035 |
| 5 | C2-C3-C4-O5 -144°; C3-C4-O6-C7 -179°; C4-O6-C7-C8 72°; O6-C7-C8-O9 6°; C7-C8-O10-C11 -179° | 0.037 |